**Bond lengths and angles (calculated, isolated molecules, atoms numbered as in the SMILES, hydrogens last)**

**CCc1ccc(C[C@H](CCO)c2conn2)c(NC)c1**

{"bond": "C1-C2", "length_angstrom": 1.528}
{"bond": "C2-C3", "length_angstrom": 1.504}
{"bond": "C3:C4", "length_angstrom": 1.390}
{"bond": "C4:C5", "length_angstrom": 1.392}
{"bond": "C5:C6", "length_angstrom": 1.389}
{"bond": "C6-C7", "length_angstrom": 1.503}
{"bond": "C7-C8", "length_angstrom": 1.541}
{"bond": "C8-C9", "length_angstrom": 1.531}
{"bond": "C9-C10", "length_angstrom": 1.518}
{"bond": "C10-O11", "length_angstrom": 1.422}
{"bond": "C8-C12", "length_angstrom": 1.490}
{"bond": "C12:C13", "length_angstrom": 1.353}
{"bond": "C13:O14", "length_angstrom": 1.334}
{"bond": "O14:N15", "length_angstrom": 1.426}
{"bond": "N15:N16", "length_angstrom": 1.255}
{"bond": "C6:C17", "length_angstrom": 1.411}
{"bond": "C17-N18", "length_angstrom": 1.394}
{"bond": "N18-C19", "length_angstrom": 1.448}
{"bond": "C17:C20", "length_angstrom": 1.397}
{"bond": "C20:C3", "length_angstrom": 1.395}
{"bond": "N16:C12", "length_angstrom": 1.383}
{"bond": "C1-H21", "length_angstrom": 1.089}
{"bond": "C1-H22", "length_angstrom": 1.089}
{"bond": "C1-H23", "length_angstrom": 1.090}
{"bond": "C2-H24", "length_angstrom": 1.091}
{"bond": "C2-H25", "length_angstrom": 1.091}
{"bond": "C4-H26", "length_angstrom": 1.082}
{"bond": "C5-H27", "length_angstrom": 1.083}
{"bond": "C7-H28", "length_angstrom": 1.091}
{"bond": "C7-H29", "length_angstrom": 1.095}
{"bond": "C8-H30", "length_angstrom": 1.091}
{"bond": "C9-H31", "length_angstrom": 1.093}
{"bond": "C9-H32", "length_angstrom": 1.094}
{"bond": "C10-H33", "length_angstrom": 1.089}
{"bond": "C10-H34", "length_angstrom": 1.093}
{"bond": "O11-H35", "length_angstrom": 0.960}
{"bond": "C13-H36", "length_angstrom": 1.075}
{"bond": "N18-H37", "length_angstrom": 1.006}
{"bond": "C19-H38", "length_angstrom": 1.089}
{"bond": "C19-H39", "length_angstrom": 1.095}
{"bond": "C19-H40", "length_angstrom": 1.087}
{"bond": "C20-H41", "length_angstrom": 1.082}

{"angle": "C1-C2-C3", "value_degrees": 111.8}
{"angle": "C2-C3-C4", "value_degrees": 120.9}
{"angle": "C2-C3-C20", "value_degrees": 120.1}
{"angle": "C4-C3-C20", "value_degrees": 118.9}
{"angle": "C3-C4-C5", "value_degrees": 119.8}
{"angle": "C4-C5-C6", "value_degrees": 122.0}
{"angle": "C5-C6-C7", "value_degrees": 120.6}
{"angle": "C5-C6-C17", "value_degrees": 118.4}
{"angle": "C7-C6-C17", "value_degrees": 120.9}
{"angle": "C6-C7-C8", "value_degrees": 112.8}
{"angle": "C7-C8-C9", "value_degrees": 111.2}
{"angle": "C7-C8-C12", "value_degrees": 110.5}
{"angle": "C9-C8-C12", "value_degrees": 111.0}
{"angle": "C8-C9-C10", "value_degrees": 113.1}

**CCc1ccc(CNC[C@H]2C[C@@H]2OC(=O)c2cn[nH]c2)cc1**

{"bond": "C1-C2", "length_angstrom": 1.528}
{"bond": "C2-C3", "length_angstrom": 1.504}
{"bond": "C3:C4", "length_angstrom": 1.396}
{"bond": "C4:C5", "length_angstrom": 1.388}
{"bond": "C5:C6", "length_angstrom": 1.395}
{"bond": "C6-C7", "length_angstrom": 1.506}
{"bond": "C7-N8", "length_angstrom": 1.462}
{"bond": "N8-C9", "length_angstrom": 1.458}
{"bond": "C9-C10", "length_angstrom": 1.509}
{"bond": "C10-C11", "length_angstrom": 1.513}
{"bond": "C11-C12", "length_angstrom": 1.488}
{"bond": "C12-O13", "length_angstrom": 1.413}
{"bond": "O13-C14", "length_angstrom": 1.350}
{"bond": "C14=O15", "length_angstrom": 1.208}
{"bond": "C14-C16", "length_angstrom": 1.460}
{"bond": "C16:C17", "length_angstrom": 1.413}
{"bond": "C17:N18", "length_angstrom": 1.324}
{"bond": "N18:N19", "length_angstrom": 1.350}
{"bond": "N19:C20", "length_angstrom": 1.343}
{"bond": "C6:C21", "length_angstrom": 1.391}
{"bond": "C21:C22", "length_angstrom": 1.392}
{"bond": "C22:C3", "length_angstrom": 1.393}
{"bond": "C12-C10", "length_angstrom": 1.488}
{"bond": "C20:C16", "length_angstrom": 1.380}
{"bond": "C1-H23", "length_angstrom": 1.090}
{"bond": "C1-H24", "length_angstrom": 1.090}
{"bond": "C1-H25", "length_angstrom": 1.089}
{"bond": "C2-H26", "length_angstrom": 1.091}
{"bond": "C2-H27", "length_angstrom": 1.091}
{"bond": "C4-H28", "length_angstrom": 1.083}
{"bond": "C5-H29", "length_angstrom": 1.082}
{"bond": "C7-H30", "length_angstrom": 1.098}
{"bond": "C7-H31", "length_angstrom": 1.091}
{"bond": "N8-H32", "length_angstrom": 1.014}
{"bond": "C9-H33", "length_angstrom": 1.091}
{"bond": "C9-H34", "length_angstrom": 1.093}
{"bond": "C10-H35", "length_angstrom": 1.082}
{"bond": "C11-H36", "length_angstrom": 1.079}
{"bond": "C11-H37", "length_angstrom": 1.080}
{"bond": "C12-H38", "length_angstrom": 1.081}
{"bond": "C17-H39", "length_angstrom": 1.076}
{"bond": "N19-H40", "length_angstrom": 1.003}
{"bond": "C20-H41", "length_angstrom": 1.075}
{"bond": "C21-H42", "length_angstrom": 1.083}
{"bond": "C22-H43", "length_angstrom": 1.083}

{"angle": "C1-C2-C3", "value_degrees": 111.9}
{"angle": "C2-C3-C4", "value_degrees": 121.0}
{"angle": "C2-C3-C22", "value_degrees": 120.8}
{"angle": "C4-C3-C22", "value_degrees": 118.1}
{"angle": "C3-C4-C5", "value_degrees": 121.1}
{"angle": "C4-C5-C6", "value_degrees": 120.6}
{"angle": "C5-C6-C7", "value_degrees": 120.3}
{"angle": "C5-C6-C21", "value_degrees": 118.4}
{"angle": "C7-C6-C21", "value_degrees": 121.2}
{"angle": "C6-C7-N8", "value_degrees": 111.3}
{"angle": "C7-N8-C9", "value_degrees": 113.4}
{"angle": "N8-C9-C10", "value_degrees": 114.4}
{"angle": "C9-C10-C11", "value_degrees": 121.3}
{"angle": "C9-C10-C12", "value_degrees": 117.8}

**CCc1ccc(COc2ccccc2/C=N\O)cn1**

{"bond": "C1-C2", "length_angstrom": 1.527}
{"bond": "C2-C3", "length_angstrom": 1.502}
{"bond": "C3:C4", "length_angstrom": 1.394}
{"bond": "C4:C5", "length_angstrom": 1.387}
{"bond": "C5:C6", "length_angstrom": 1.389}
{"bond": "C6-C7", "length_angstrom": 1.506}
{"bond": "C7-O8", "length_angstrom": 1.417}
{"bond": "O8-C9", "length_angstrom": 1.365}
{"bond": "C9:C10", "length_angstrom": 1.390}
{"bond": "C10:C11", "length_angstrom": 1.392}
{"bond": "C11:C12", "length_angstrom": 1.387}
{"bond": "C12:C13", "length_angstrom": 1.389}
{"bond": "C13:C14", "length_angstrom": 1.397}
{"bond": "C14-C15", "length_angstrom": 1.467}
{"bond": "C15=N16", "length_angstrom": 1.282}
{"bond": "N16-O17", "length_angstrom": 1.401}
{"bond": "C6:C18", "length_angstrom": 1.391}
{"bond": "C18:N19", "length_angstrom": 1.333}
{"bond": "N19:C3", "length_angstrom": 1.339}
{"bond": "C14:C9", "length_angstrom": 1.410}
{"bond": "C1-H20", "length_angstrom": 1.089}
{"bond": "C1-H21", "length_angstrom": 1.090}
{"bond": "C1-H22", "length_angstrom": 1.088}
{"bond": "C2-H23", "length_angstrom": 1.090}
{"bond": "C2-H24", "length_angstrom": 1.090}
{"bond": "C4-H25", "length_angstrom": 1.081}
{"bond": "C5-H26", "length_angstrom": 1.082}
{"bond": "C7-H27", "length_angstrom": 1.089}
{"bond": "C7-H28", "length_angstrom": 1.093}
{"bond": "C10-H29", "length_angstrom": 1.079}
{"bond": "C11-H30", "length_angstrom": 1.081}
{"bond": "C12-H31", "length_angstrom": 1.080}
{"bond": "C13-H32", "length_angstrom": 1.076}
{"bond": "C15-H33", "length_angstrom": 1.081}
{"bond": "O17-H34", "length_angstrom": 0.959}
{"bond": "C18-H35", "length_angstrom": 1.085}

{"angle": "C1-C2-C3", "value_degrees": 111.3}
{"angle": "C2-C3-C4", "value_degrees": 121.8}
{"angle": "C2-C3-N19", "value_degrees": 116.2}
{"angle": "C4-C3-N19", "value_degrees": 121.9}
{"angle": "C3-C4-C5", "value_degrees": 119.6}
{"angle": "C4-C5-C6", "value_degrees": 118.8}
{"angle": "C5-C6-C7", "value_degrees": 122.1}
{"angle": "C5-C6-C18", "value_degrees": 117.5}
{"angle": "C7-C6-C18", "value_degrees": 120.4}
{"angle": "C6-C7-O8", "value_degrees": 113.1}
{"angle": "C7-O8-C9", "value_degrees": 118.2}
{"angle": "O8-C9-C10", "value_degrees": 123.6}
{"angle": "O8-C9-C14", "value_degrees": 115.6}
{"angle": "C10-C9-C14", "value_degrees": 120.8}

**CCc1ccc(CS(N)(=O)=O)c(CO)c1**

{"bond": "C1-C2", "length_angstrom": 1.528}
{"bond": "C2-C3", "length_angstrom": 1.503}
{"bond": "C3:C4", "length_angstrom": 1.395}
{"bond": "C4:C5", "length_angstrom": 1.386}
{"bond": "C5:C6", "length_angstrom": 1.397}
{"bond": "C6-C7", "length_angstrom": 1.501}
{"bond": "C7-S8", "length_angstrom": 1.780}
{"bond": "S8-N9", "length_angstrom": 1.640}
{"bond": "S8=O10", "length_angstrom": 1.433}
{"bond": "S8=O11", "length_angstrom": 1.427}
{"bond": "C6:C12", "length_angstrom": 1.401}
{"bond": "C12-C13", "length_angstrom": 1.510}
{"bond": "C13-O14", "length_angstrom": 1.415}
{"bond": "C12:C15", "length_angstrom": 1.395}
{"bond": "C15:C3", "length_angstrom": 1.390}
{"bond": "C1-H16", "length_angstrom": 1.089}
{"bond": "C1-H17", "length_angstrom": 1.090}
{"bond": "C1-H18", "length_angstrom": 1.089}
{"bond": "C2-H19", "length_angstrom": 1.091}
{"bond": "C2-H20", "length_angstrom": 1.091}
{"bond": "C4-H21", "length_angstrom": 1.083}
{"bond": "C5-H22", "length_angstrom": 1.082}
{"bond": "C7-H23", "length_angstrom": 1.088}
{"bond": "C7-H24", "length_angstrom": 1.088}
{"bond": "N9-H25", "length_angstrom": 1.010}
{"bond": "N9-H26", "length_angstrom": 1.009}
{"bond": "C13-H27", "length_angstrom": 1.089}
{"bond": "C13-H28", "length_angstrom": 1.092}
{"bond": "O14-H29", "length_angstrom": 0.964}
{"bond": "C15-H30", "length_angstrom": 1.084}

{"angle": "C1-C2-C3", "value_degrees": 111.7}
{"angle": "C2-C3-C4", "value_degrees": 121.0}
{"angle": "C2-C3-C15", "value_degrees": 120.9}
{"angle": "C4-C3-C15", "value_degrees": 118.1}
{"angle": "C3-C4-C5", "value_degrees": 120.4}
{"angle": "C4-C5-C6", "value_degrees": 121.2}
{"angle": "C5-C6-C7", "value_degrees": 117.9}
{"angle": "C5-C6-C12", "value_degrees": 119.1}
{"angle": "C7-C6-C12", "value_degrees": 123.0}
{"angle": "C6-C7-S8", "value_degrees": 113.2}
{"angle": "C7-S8-N9", "value_degrees": 103.1}
{"angle": "C7-S8-O10", "value_degrees": 107.9}
{"angle": "C7-S8-O11", "value_degrees": 108.0}
{"angle": "N9-S8-O10", "value_degrees": 108.7}

**CCc1ccc(CSc2nc[nH]n2)cc1**

{"bond": "C1-C2", "length_angstrom": 1.528}
{"bond": "C2-C3", "length_angstrom": 1.504}
{"bond": "C3:C4", "length_angstrom": 1.397}
{"bond": "C4:C5", "length_angstrom": 1.387}
{"bond": "C5:C6", "length_angstrom": 1.396}
{"bond": "C6-C7", "length_angstrom": 1.500}
{"bond": "C7-S8", "length_angstrom": 1.819}
{"bond": "S8-C9", "length_angstrom": 1.745}
{"bond": "C9:N10", "length_angstrom": 1.366}
{"bond": "N10:C11", "length_angstrom": 1.317}
{"bond": "C11:N12", "length_angstrom": 1.340}
{"bond": "N12:N13", "length_angstrom": 1.354}
{"bond": "C6:C14", "length_angstrom": 1.392}
{"bond": "C14:C15", "length_angstrom": 1.392}
{"bond": "C15:C3", "length_angstrom": 1.392}
{"bond": "N13:C9", "length_angstrom": 1.324}
{"bond": "C1-H16", "length_angstrom": 1.090}
{"bond": "C1-H17", "length_angstrom": 1.090}
{"bond": "C1-H18", "length_angstrom": 1.089}
{"bond": "C2-H19", "length_angstrom": 1.091}
{"bond": "C2-H20", "length_angstrom": 1.091}
{"bond": "C4-H21", "length_angstrom": 1.083}
{"bond": "C5-H22", "length_angstrom": 1.083}
{"bond": "C7-H23", "length_angstrom": 1.090}
{"bond": "C7-H24", "length_angstrom": 1.087}
{"bond": "C11-H25", "length_angstrom": 1.076}
{"bond": "N12-H26", "length_angstrom": 1.003}
{"bond": "C14-H27", "length_angstrom": 1.082}
{"bond": "C15-H28", "length_angstrom": 1.083}

{"angle": "C1-C2-C3", "value_degrees": 111.8}
{"angle": "C2-C3-C4", "value_degrees": 120.7}
{"angle": "C2-C3-C15", "value_degrees": 121.1}
{"angle": "C4-C3-C15", "value_degrees": 118.2}
{"angle": "C3-C4-C5", "value_degrees": 120.9}
{"angle": "C4-C5-C6", "value_degrees": 120.7}
{"angle": "C5-C6-C7", "value_degrees": 120.8}
{"angle": "C5-C6-C14", "value_degrees": 118.7}
{"angle": "C7-C6-C14", "value_degrees": 120.6}
{"angle": "C6-C7-S8", "value_degrees": 113.8}
{"angle": "C7-S8-C9", "value_degrees": 99.2}
{"angle": "S8-C9-N10", "value_degrees": 124.2}
{"angle": "S8-C9-N13", "value_degrees": 120.7}
{"angle": "N10-C9-N13", "value_degrees": 115.0}

**CCc1ccc(Cl)c2nc(CN)cnc12**

{"bond": "C1-C2", "length_angstrom": 1.528}
{"bond": "C2-C3", "length_angstrom": 1.501}
{"bond": "C3:C4", "length_angstrom": 1.375}
{"bond": "C4:C5", "length_angstrom": 1.409}
{"bond": "C5:C6", "length_angstrom": 1.370}
{"bond": "C6-Cl7", "length_angstrom": 1.723}
{"bond": "C6:C8", "length_angstrom": 1.417}
{"bond": "C8:N9", "length_angstrom": 1.361}
{"bond": "N9:C10", "length_angstrom": 1.307}
{"bond": "C10-C11", "length_angstrom": 1.514}
{"bond": "C11-N12", "length_angstrom": 1.447}
{"bond": "C10:C13", "length_angstrom": 1.425}
{"bond": "C13:N14", "length_angstrom": 1.306}
{"bond": "N14:C15", "length_angstrom": 1.366}
{"bond": "C15:C3", "length_angstrom": 1.422}
{"bond": "C15:C8", "length_angstrom": 1.416}
{"bond": "C1-H16", "length_angstrom": 1.090}
{"bond": "C1-H17", "length_angstrom": 1.089}
{"bond": "C1-H18", "length_angstrom": 1.088}
{"bond": "C2-H19", "length_angstrom": 1.089}
{"bond": "C2-H20", "length_angstrom": 1.091}
{"bond": "C4-H21", "length_angstrom": 1.082}
{"bond": "C5-H22", "length_angstrom": 1.080}
{"bond": "C11-H23", "length_angstrom": 1.093}
{"bond": "C11-H24", "length_angstrom": 1.092}
{"bond": "N12-H25", "length_angstrom": 1.013}
{"bond": "N12-H26", "length_angstrom": 1.012}
{"bond": "C13-H27", "length_angstrom": 1.085}

{"angle": "C1-C2-C3", "value_degrees": 111.9}
{"angle": "C2-C3-C4", "value_degrees": 121.8}
{"angle": "C2-C3-C15", "value_degrees": 120.5}
{"angle": "C4-C3-C15", "value_degrees": 117.7}
{"angle": "C3-C4-C5", "value_degrees": 122.1}
{"angle": "C4-C5-C6", "value_degrees": 120.3}
{"angle": "C5-C6-Cl7", "value_degrees": 120.2}
{"angle": "C5-C6-C8", "value_degrees": 120.2}
{"angle": "Cl7-C6-C8", "value_degrees": 119.6}
{"angle": "C6-C8-N9", "value_degrees": 119.8}
{"angle": "C6-C8-C15", "value_degrees": 118.6}
{"angle": "N9-C8-C15", "value_degrees": 121.6}
{"angle": "C8-N9-C10", "value_degrees": 117.2}
{"angle": "N9-C10-C11", "value_degrees": 118.9}